Geometry (calculated, gas phase, Å, at the energy minimum):

25
C8H14ClNO
C 1.3705 0.1836 0.5803
H 1.6620 -0.5766 1.3008
Cl -0.3829 0.4622 3.2084
C 1.2135 1.5353 1.2796
H 0.7194 -0.7448 -1.9409
H 2.1312 0.2008 -0.1974
H 1.9309 1.6961 2.0807
H -1.1236 1.7242 -0.1458
C -1.3672 -0.2961 -2.2041
H 0.3359 0.9641 -1.8026
H 1.3127 2.3541 0.5621
H -1.4416 -1.6301 0.9144
N 0.0955 -2.6459 0.2388
O 1.3308 -2.5025 -0.4221
H -1.7140 -1.3083 -1.9968
H -2.1263 0.3994 -1.8452
C -0.0149 -0.0415 -1.5521
C -0.0321 -0.1493 -0.0171
H -0.6017 2.4959 2.0750
H 1.6464 -3.4083 -0.4446
C -0.4912 -1.5252 0.4040
C -0.2253 1.5271 1.7626
H -1.3006 -0.1834 -3.2850
C -0.9734 0.9260 0.5857
H -1.9543 0.5432 0.8614

Structure: CC[C@@]1(/C=N\O)CC[C@H](Cl)C1

56
C18H32N4O2
C -0.4941 2.5847 3.3793
H -2.1866 -3.3962 1.7085
N 2.8067 -1.2894 -1.8537
H 4.5863 -1.7248 -1.4959
C 1.6290 -1.5881 -1.4750
C -1.1112 -3.1903 1.8281
H -2.2201 3.2899 2.4264
H 1.6514 1.7572 4.5962
H 0.6374 2.3623 0.0178
C -0.1323 -1.9454 -3.1829
O 3.7566 -2.0476 -1.1384
C -1.0042 -2.0162 -0.2330
H -2.6664 0.1033 -0.8423
C -0.0487 0.3252 -0.0224
C 0.2226 1.6592 -0.7091
C -0.7566 0.4797 1.3482
C -1.7445 1.6284 1.4337
O -2.7512 1.6956 0.7479
C 0.8803 -2.4170 -4.2205
N -0.7164 -1.9473 1.1932
H -1.8297 0.6641 -2.2723
H 1.3300 -1.5822 -4.7551
C -0.6679 -0.7045 -1.0003
H -0.0695 0.6865 -3.3992
H 0.3865 -3.0525 -4.9547
C 0.9336 2.8967 3.0772
H 1.5037 -2.3312 -0.6894
H -1.4574 -0.9170 2.8432
H -0.5556 -4.0172 1.3874
C -1.9742 -0.1976 -1.6249
H -0.2286 4.7857 3.2966
C -1.4484 -0.8243 1.7561
H 1.3306 2.4002 -2.4098
H -2.4953 -0.8246 1.4129
H -2.4428 -0.9854 -2.2137
H -0.7122 2.0966 -1.0651
H -0.4580 -2.8691 -0.6355
N -1.4726 2.6189 2.3408
C 0.4143 -0.9630 -2.1171
H 1.6869 -2.9901 -3.7671
H -0.6557 1.8523 4.1643
H 1.6008 0.1730 -3.5124
H -0.8826 -3.1488 2.8918
H -0.9554 -1.4471 -3.6960
H 2.1898 1.2218 -1.4352
H -0.5613 -2.8208 -2.6905
H 1.1399 3.1365 2.0442
C 0.7897 0.3597 -2.8102
H 0.2742 4.0245 4.8830
N 1.9538 2.0942 3.6919
C 0.0937 3.9007 3.8255
H -2.0748 -2.2410 -0.3762
H 2.7933 2.6374 3.8442
H 0.0446 0.6635 2.0623
C 1.2122 1.4694 -1.8521
H 0.9264 -0.0884 0.2495

Structure: CC[C@@]1(/C=N/O)CCC[C@H]2[C@@H](C(=O)N[C@@H]3C[C@H]3N)CN(C)C[C@@]21C

56
C18H32N4O2
C -0.2324 0.2754 0.3416
H 1.1701 2.0814 3.5417
H 2.7953 4.2822 1.1056
N 3.5923 0.0726 3.3262
H -2.3941 -0.1013 -4.0532
H 2.5928 -1.0076 -2.9001
H 3.9336 0.7516 1.5448
C -4.8626 -1.9677 -2.8773
H -3.0106 -1.2340 -5.0688
H 2.0105 -1.6844 2.1660
H -2.9694 -2.0621 -0.9036
H -1.4526 -0.2176 2.0534
O 2.6286 -0.2068 4.3076
C 3.1263 0.5809 2.2516
H -0.2010 -1.8656 -2.3737
C -2.0784 -0.2675 -1.2585
H 3.1737 -0.5600 5.0138
C 2.3745 -1.8658 -2.2446
N -2.9223 -0.9634 -4.0995
H -0.5212 2.6738 1.7826
C 2.0384 -0.4751 -0.3368
H 1.9408 -2.6584 -2.8525
C 0.1900 -1.0827 -1.7211
H -5.9340 -2.0800 -2.9282
H -5.0064 -0.2073 -1.5324
H -0.0843 1.1601 -0.2839
H 0.6180 0.4384 3.5192
C 1.0481 -1.4532 1.7107
C -0.6066 1.7427 2.3482
H 3.2994 3.2200 2.4181
C 0.7520 1.3132 2.8918
C -1.2033 0.6618 1.4526
H 1.1440 2.5507 0.3522
H 0.3174 -1.3781 2.5118
C -4.2150 -0.7676 -3.5102
C 2.4681 3.4745 1.7592
H 3.0187 -0.8231 -0.0028
H -1.2784 1.9487 3.1831
H 0.3103 -0.1707 -2.3319
N 1.4612 -1.5209 -1.1725
H 2.8054 2.0549 0.1986
O -2.1486 0.8394 -1.7711
N -3.1186 -1.1394 -1.2686
C 1.7497 0.9952 1.7609
H 0.7812 -2.2897 1.0702
C 2.0247 2.2750 0.9279
H -2.1342 1.0168 1.0064
H -4.2870 -2.8807 -2.9249
H -1.0219 -1.6993 -0.0575
H 2.1903 0.4366 -0.9372
H 1.6591 3.8592 2.3778
H -4.8813 -0.0320 -3.9470
H 3.3132 -2.2250 -1.8253
C -0.8087 -0.7774 -0.6046
C 1.1495 -0.1675 0.8776
C -4.3043 -0.8732 -2.0136

Structure: CC[C@@]1(/C=N\O)CCC[C@@H]2[C@@H](C(=O)N[C@@H]3C[C@@H]3N)CN(C)C[C@]21C